## Electron affinities of radicals (computed, gas phase, 298.15 K, from a machine-learned potential, ±2 kJ/mol)

| radical | anion | electron affinity (kJ/mol) |
| --- | --- | --- |
| [CH2]C(=O)OC1CCN(F)C(=O)C1 | [CH2-]C(=O)OC1CCN(F)C(=O)C1 | 218.8 |
| CC(=O)OC1[CH]C(=O)N(F)CC1 | CC(=O)OC1[CH-]C(=O)N(F)CC1 | 240.8 |